**Bonds broken and formed (computed, gas phase, 298.15 K, bond dissociation enthalpies in kJ/mol, machine-learned potential, ±2 kJ/mol)**

OCC1C2CCCC12 + Cl → ClC1C2CCCC12 + CO: ΔH 47.1 kJ/mol
  broken: C-C in OCC1C2CCCC12 395.8, Cl-H in Cl 431.1
  formed: C-Cl in ClC1C2CCCC12 378.2, C-H in CO 401.6

CC(C)C1=CCCS1(=O)=O + CCl → C + CC(C)(Cl)C1=CCCS1(=O)=O: ΔH -28.1 kJ/mol
  broken: H-C in CC(C)C1=CCCS1(=O)=O 355.3, C-Cl in CCl 349.7
  formed: H-C in C 438.0, C-Cl in CC(C)(Cl)C1=CCCS1(=O)=O 295.1

COC(=O)C1=CCCS1(=O)=O + CCl → CC1=CCCS1(=O)=O + COC(=O)Cl: ΔH -16.1 kJ/mol
  broken: C-C in COC(=O)C1=CCCS1(=O)=O 455.7, C-Cl in CCl 349.7
  formed: C-C in CC1=CCCS1(=O)=O 461.8, C-Cl in COC(=O)Cl 359.7

COc1ccc(C2=CCCS2(=O)=O)cc1 + Cl → O=S1(=O)CCC=C1c1ccc(OCCl)cc1 + [H][H]: ΔH 60.8 kJ/mol
  broken: C-H in COc1ccc(C2=CCCS2(=O)=O)cc1 409.6, Cl-H in Cl 431.1
  formed: C-Cl in O=S1(=O)CCC=C1c1ccc(OCCl)cc1 344.5, H-H in [H][H] 435.4